## Electron affinities of radicals (computed, gas phase, 298.15 K, ±0.5 kcal/mol)

| radical | anion | electron affinity (kcal/mol) |
| --- | --- | --- |
| NCC[C](N)C(N)=O | NCC[C-](N)C(N)=O | 23.7 |
| [NH]C(CCN)C(N)=O | [NH-]C(CCN)C(N)=O | 38.4 |
| [NH]c1cc2cccc(S)c2[nH]1 | [NH-]c1cc2cccc(S)c2[nH]1 | 42.6 |
| C=CCC1O[C]1C#N | C=CCC1O[C-]1C#N | 45.2 |
| Nc1cc2cccc([S])c2[nH]1 | Nc1cc2cccc([S-])c2[nH]1 | 53.4 |
| N[C](C(=O)OC[N+](=O)[O-])C(F)(F)F | N[C-](C(=O)OC[N+](=O)[O-])C(F)(F)F | 54.0 |
| [NH]C(C(=O)OC[N+](=O)[O-])C(F)(F)F | [NH-]C(C(=O)OC[N+](=O)[O-])C(F)(F)F | 54.9 |
| NC1=Cc2cccc(S)c2[N]1 | Nc1cc2cccc(S)c2[n-]1 | 55.1 |
| [CH2]C(=O)c1ncccc1C=O | [CH2-]C(=O)c1ncccc1C=O | 56.5 |
| [CH2]C(=O)OCOC(=O)CN[N+](=O)[O-] | [CH2-]C(=O)OCOC(=O)CN[N+](=O)[O-] | 57.2 |
| [CH2]C(=O)c1cccc(C(=O)CC=O)c1 | [CH2-]C(=O)c1cccc(C(=O)CC=O)c1 | 57.7 |
| CC(=O)OCOC(=O)[CH]N[N+](=O)[O-] | CC(=O)OCOC(=O)[CH-]N[N+](=O)[O-] | 57.7 |
| CC(=O)c1cccc(C(=O)[CH]C=O)c1 | CC(=O)c1cccc(C(=O)[CH-]C=O)c1 | 72.0 |
| [NH]C(=O)C(N)CCN | [NH-]C(=O)C(N)CCN | 72.1 |
| C=CCNC(=O)[N][SiH3] | C=CCNC(=O)[N-][SiH3] | 73.5 |
| O=C[CH]C(=O)C[N+](=O)[O-] | O=C[CH-]C(=O)C[N+](=O)[O-] | 80.5 |
| CON(C)C([O])=O | CON(C)C(=O)[O-] | 82.9 |